**Computed enthalpies of isomers of C11H19F4NO4S (gas phase, 298.15 K, ±0.3 kcal/mol)**

isomer	enthalpy above the lowest of these (kcal/mol)
CS(=O)(=O)[C@]1(CN)CC[C@@H](OC(F)(F)F)C[C@]1(F)CCO	0.0
CS(=O)(=O)[C@]1(CN)CC[C@H](OC(F)(F)F)C[C@]1(F)CCO	0.0
CS(=O)(=O)[C@]1(CN)CC[C@H](OC(F)(F)F)C[C@@]1(F)CCO	1.0
CS(=O)(=O)[C@]1(CN)CC[C@@H](OC(F)(F)F)C[C@@]1(F)CCO	2.0